Proton affinities (calculated, gas phase, 298.15 K, ±0.02 eV)

C=CCN(C)C(=O)CN:

ion formed: atom | proton affinity (eV)
- C=CCN(C)C(=[OH+])CN: O | 9.884
- C=CCN(C)C(=O)C[NH3+]: N | 9.843

COC(=O)ON=Cc1ccco1:

- COC(=O)O[NH+]=Cc1ccco1: N | 9.341
- COC(=[OH+])ON=Cc1ccco1: O | 9.021
- COC(=O)[OH+]N=Cc1ccco1: O | 7.954